**Bonds broken and formed, computed (isolated molecules, 298.15 K, bond dissociation enthalpies in kJ/mol, from a machine-learned potential, ±1.9 kJ/mol)**

N#CC(N)CCF + S -> FCS + CC(N)C#N; broken C-C in N#CC(N)CCF 392, S-H in S 380; formed C-S in FCS 317, C-H in CC(N)C#N 433; ΔH 772 - 750 = 22 kJ/mol